Geometry, calculated (gas phase, Å, at the energy minimum)

**C=C[C@@H](C[C@H](C=C)S(C)(=O)=O)C(=O)O, C9H14O4S**

Rotational constants (GHz): 0.826, 0.513, 0.442

28
C9H14O4S
C 0.099 0.058 -0.968
H 2.277 -2.661 -1.798
O 1.890 1.860 0.337
H -0.257 2.416 0.882
H -1.868 0.985 -2.392
C -1.063 -0.372 -0.075
H -1.213 2.456 2.392
H -0.977 -1.440 0.155
O 3.133 0.175 1.118
H 3.484 0.910 1.638
S -1.038 0.310 1.591
C -1.152 2.057 1.381
H 0.084 1.137 -1.125
C -2.658 0.556 -1.792
H 2.012 -3.795 -0.364
O 0.242 0.004 2.170
C 1.609 -1.759 -0.011
C 2.157 0.683 0.359
O -2.229 -0.145 2.250
C -2.421 -0.120 -0.669
H 1.330 -1.905 1.024
C 1.983 -2.792 -0.764
H -3.248 -0.523 -0.099
H -0.092 -0.410 -1.934
H -2.059 2.287 0.828
C 1.518 -0.356 -0.541
H 2.127 -0.308 -1.450
H -3.670 0.690 -2.144

**FC/C=C/C=N\F, C4H5F2N**

Rotational constants (GHz): 6.655, 1.163, 0.996

12
C4H5F2N
H -0.308 -0.264 1.654
N -2.154 1.538 -1.291
H 1.371 -2.084 1.085
C -0.265 0.249 -0.387
C -1.537 0.943 -0.341
H 2.211 -0.574 1.472
F -1.398 1.435 -2.477
C 1.528 -1.052 0.767
H -2.084 0.999 0.593
C 0.233 -0.319 0.716
F 2.138 -1.073 -0.468
H 0.266 0.202 -1.324

**FC/C=C\C=N/F, C4H5F2N**

Rotational constants (GHz): 6.895, 1.300, 1.101

12
C4H5F2N
H -1.901 -0.323 0.200
H 1.211 1.859 -1.331
C -0.089 -0.710 1.302
F -1.984 -1.379 2.217
F 2.011 0.358 -0.274
C -0.832 -0.185 0.166
C 1.103 0.778 -1.227
C -0.309 0.442 -0.896
H 1.381 0.314 -2.175
H 0.986 -0.631 1.353
N -0.577 -1.300 2.328
H -1.000 0.775 -1.664

**C=C[C@@H](CF)OC(=O)CCC, C8H13FO2**

Rotational constants (GHz): 1.909, 0.543, 0.480

24
C8H13FO2
H 1.699 0.917 1.264
H 0.686 3.274 -0.401
F -2.942 -1.023 1.536
C -0.007 0.696 0.031
H 2.018 1.616 -1.718
H -0.469 -3.640 -1.320
O -0.475 0.992 -1.040
H 1.987 3.397 0.770
H -3.276 -1.546 -0.377
H -0.970 -1.319 -1.089
H -2.729 0.130 -0.098
C 0.916 1.555 0.853
C 2.496 2.270 -0.991
C -0.913 -2.725 0.524
C 1.499 2.720 0.068
H -0.425 -4.740 0.163
C -2.604 -0.909 0.197
O -0.273 -0.463 0.663
H 3.326 1.728 -0.536
C -0.584 -3.755 -0.251
C -1.175 -1.358 -0.019
H 0.330 1.906 1.705
H 2.908 3.122 -1.527
H -1.025 -2.844 1.594

**O[C@@H]([C@@H]1CCC[C@@H]2SCC[C@H]2C1)[C@@]12CCC[C@H]1CNCC2, C18H31NOS**

Rotational constants (GHz): 0.565, 0.155, 0.146

52
C18H31NOS
H -1.167 -0.622 -0.536
H 1.747 -1.797 4.467
C 0.552 -0.961 0.665
H -2.809 -0.289 3.100
H 1.915 -2.086 2.742
C -0.214 2.701 -2.776
H 0.562 -2.545 -1.273
H -0.851 -2.455 3.166
H 1.136 -1.279 -2.341
H -0.018 2.763 -4.932
H -1.191 1.382 2.578
C -1.275 -0.811 -3.679
C -1.449 0.578 -3.068
H 1.099 1.842 2.644
H -1.577 0.833 0.958
C 0.296 0.022 1.852
C -0.773 2.937 -4.167
H 1.473 1.652 0.943
C -1.158 0.517 1.911
H -2.174 0.547 -2.251
H -0.786 -2.354 0.943
C 1.383 1.109 1.883
N 2.798 -0.320 3.446
H -0.898 3.116 -2.032
H -0.506 -0.729 -4.452
C 2.757 0.518 2.249
H 3.470 1.331 2.389
H 1.630 -1.034 0.513
H 2.707 0.277 4.259
H 0.759 3.178 -2.644
H 0.648 0.819 -3.269
H -0.191 1.568 -0.479
O 0.172 -2.303 0.977
H -1.242 -1.374 4.491
H 1.352 0.981 -1.060
C 0.376 -0.653 3.241
H -2.346 -1.303 1.762
C 1.720 -1.315 3.489
C -0.903 -1.919 -2.695
H 0.341 0.193 3.941
C -0.940 -1.408 3.445
C -0.124 1.190 -2.587
C -0.080 -0.576 -0.687
C 0.271 0.839 -1.148
H -0.683 -2.818 -3.275
C -1.947 -0.649 2.541
H 3.137 -0.078 1.417
S -2.119 1.728 -4.333
C 0.271 -1.619 -1.763
H -2.195 -1.095 -4.193
H -1.773 -2.161 -2.077
H -1.183 3.936 -4.297

**O[C@@H]([C@@H]1CCC[C@H]2SCC[C@@H]2C1)[C@]12CCC[C@@H]1CNCC2, C18H31NOS**

Rotational constants (GHz): 0.636, 0.147, 0.137

52
C18H31NOS
H -3.006 1.306 1.203
H -3.016 -1.262 -3.218
C 1.869 3.958 3.496
H 2.007 3.423 4.433
H -0.329 -2.396 1.120
H -1.769 -0.620 1.000
H 0.813 1.538 2.911
H -0.253 -3.447 -2.306
C -0.094 -2.767 0.124
C -2.089 -1.758 -2.932
H -0.693 -3.667 -0.033
H 1.109 -1.025 -3.497
H 3.068 2.456 2.484
N -0.982 -1.056 -3.591
C -1.607 2.593 2.166
C 1.397 -3.104 -0.061
H -2.164 -2.800 -3.265
H 1.277 -0.452 -1.049
C 1.063 1.394 0.758
H -1.767 1.899 0.115
H 2.019 -2.420 0.517
H -2.461 -2.520 -0.951
C -1.163 0.219 1.341
C 1.672 -2.930 -1.577
H -1.201 -0.876 -4.560
H -0.622 0.254 -2.407
H 0.792 2.038 -0.081
C 0.306 -1.765 -3.472
H -2.339 -0.765 -1.038
H -0.173 3.714 1.047
C -1.938 1.524 1.125
H -1.052 0.073 2.420
H 2.369 3.678 1.418
H 1.625 -4.110 0.286
H 2.476 4.860 3.515
H -2.341 3.400 2.108
S 0.112 4.416 3.325
H 2.109 1.113 0.603
C -0.417 -1.786 -1.015
O -0.392 0.639 -1.538
C 0.948 2.203 2.049
C 0.318 -2.524 -2.157
C 2.181 3.065 2.303
H 2.048 -3.843 -2.037
H 0.469 -2.461 -4.302
C -1.909 -1.694 -1.404
C 0.227 0.108 0.695
H 0.777 -0.644 1.268
H 2.419 -2.155 -1.752
C -0.219 3.190 2.006
C 0.217 -0.378 -0.761
H -1.692 2.164 3.169